Electron affinities of radicals, calculated (gas phase, 298.15 K, machine-learned potential, ±0.6 kcal/mol)

radical: anion, electron affinity (kcal/mol)
CC(=O)Oc1cccc2cc([NH])[nH]c12: CC(=O)Oc1cccc2cc([NH-])[nH]c12, 44.2
[CH2]C(=O)Oc1cccc2cc(N)[nH]c12: [CH2-]C(=O)Oc1cccc2cc(N)[nH]c12, 55.9
[CH2]C(=O)Oc1cccc2cc(C)[nH]c12: [CH2-]C(=O)Oc1cccc2cc(C)[nH]c12, 56.4
CC(=O)Oc1cccc2c1[N]C(N)=C2: CC(=O)Oc1cccc2cc(N)[n-]c12, 58.0
CC(=O)Oc1cccc2cc([S])[nH]c12: CC(=O)Oc1cccc2cc([S-])[nH]c12, 58.9
[CH2]C(=O)Oc1cccc2cc(CO)[nH]c12: [CH2-]C(=O)Oc1cccc2cc(CO)[nH]c12, 59.1
[CH2]C(=O)Oc1cccc2cc(S)[nH]c12: [CH2-]C(=O)Oc1cccc2cc(S)[nH]c12, 60.5
[CH2]S(=O)(=O)c1cc2cccc(OC(C)=O)c2[nH]1: [CH2-]S(=O)(=O)c1cc2cccc(OC(C)=O)c2[nH]1, 60.6
[CH2]C(=O)Oc1cccc2cc(C=O)[nH]c12: [CH2-]C(=O)Oc1cccc2cc(C=O)[nH]c12, 61.5
CC(=O)Oc1cccc2cc(C[O])[nH]c12: CC(=O)Oc1cccc2cc(C[O-])[nH]c12, 61.6
[CH2]C(=O)Oc1cccc2cc(Cl)[nH]c12: [CH2-]C(=O)Oc1cccc2cc(Cl)[nH]c12, 61.9
[CH2]C(=O)Oc1cccc2cc(C(N)=O)[nH]c12: [CH2-]C(=O)Oc1cccc2cc(C(N)=O)[nH]c12, 62.8
CC(=O)Oc1cccc2c1[N]C(C)=C2: CC(=O)Oc1cccc2cc(C)[n-]c12, 62.9
[CH2]C(=O)Oc1cccc2cc(S(C)(=O)=O)[nH]c12: [CH2-]C(=O)Oc1cccc2cc(S(C)(=O)=O)[nH]c12, 64.3
CC(=O)Oc1cccc2c1[N]C(S)=C2: CC(=O)Oc1cccc2cc(S)[n-]c12, 67.1
CC(=O)Oc1cccc2c1[N]C(CO)=C2: CC(=O)Oc1cccc2cc(CO)[n-]c12, 69.0
CC(=O)Oc1cccc2c1[N]C(Cl)=C2: CC(=O)Oc1cccc2cc(Cl)[n-]c12, 71.5
CC(=O)Oc1cccc2c1[N]C(C(N)=O)=C2: CC(=O)Oc1cccc2cc(C(N)=O)[n-]c12, 73.9
CC(=O)Oc1cccc2c1[N]C(C=O)=C2: CC(=O)Oc1cccc2cc(C=O)[n-]c12, 75.8
CC(=O)Oc1cccc2c1[N]C(S(C)(=O)=O)=C2: CC(=O)Oc1cccc2cc(S(C)(=O)=O)[n-]c12, 79.6